## Effects of one substituent (calculated, gas phase, 298.15 K, from a machine-learned potential, ±2 kJ/mol)

### Bond dissociation enthalpy

| substituent | molecule | product | bond dissociation enthalpy (kJ/mol) |
| --- | --- | --- | --- |
| propynyl | CC#C[SiH2]OC[Si](C)(C)C | CC#C[SiH2] + C[Si](C)(C)C[O] | 436.4 |
| isopropenyl | C=C(C)[SiH2]OC[Si](C)(C)C | C=C(C)[SiH2] + C[Si](C)(C)C[O] | 436.8 |
| 4-methoxyphenyl | COc1ccc([SiH2]OC[Si](C)(C)C)cc1 | COc1ccc([SiH2])cc1 + C[Si](C)(C)C[O] | 437.2 |
| bromo | C[Si](C)(C)CO[SiH2]Br | C[Si](C)(C)C[O] + [SiH2]Br | 447.3 |
| phenoxy | C[Si](C)(C)CO[SiH2]Oc1ccccc1 | C[Si](C)(C)C[O] + [SiH2]Oc1ccccc1 | 468.1 |

| substituent | molecule | product | bond dissociation enthalpy (kJ/mol) |
| --- | --- | --- | --- |
| formyl | CS(=O)CCC=O | [CH2]S(=O)CCC=O + [H] | 421.4 |
| 4-nitrophenyl | CS(=O)CCc1ccc([N+](=O)[O-])cc1 | [CH2]S(=O)CCc1ccc([N+](=O)[O-])cc1 + [H] | 421.8 |
| amino | CS(=O)CCN | [CH2]S(=O)CCN + [H] | 423.5 |
| chloro | CS(=O)CCCl | [CH2]S(=O)CCCl + [H] | 424.3 |
| fluoro | CS(=O)CCF | [CH2]S(=O)CCF + [H] | 425.2 |

### Proton affinity

| substituent | molecule | product | proton affinity (kJ/mol) |
| --- | --- | --- | --- |
| formyl | CCc1nccc(C=O)n1 | CCc1nc(C=O)cc[nH+]1 | 894.2 |
| chloro | CCc1nccc(Cl)n1 | CCc1nc(Cl)cc[nH+]1 | 903.8 |
| methoxycarbonyl | CCc1nccc(C(=O)OC)n1 | CCc1nc(C(=O)OC)cc[nH+]1 | 911.0 |
| isopropyl | CCc1nccc(C(C)C)n1 | CCc1nc(C(C)C)cc[nH+]1 | 939.6 |
| cyclopropyl | CCc1nccc(C2CC2)n1 | CCc1nc(C2CC2)cc[nH+]1 | 949.9 |